Calculated bond dissociation enthalpies of OCN1CC1C(F)(F)F (gas phase, 298.15 K, from a machine-learned potential, ±0.02 eV):

{"bond": "C-N", "radicals_formed": "[CH2]O + FC(F)(F)C1C[N]1", "bond_dissociation_enthalpy_ev": 3.543}
{"bond": "C-O", "radicals_formed": "[OH] + [CH2]N1CC1C(F)(F)F", "bond_dissociation_enthalpy_ev": 4.087}
{"bond": "C-H", "radicals_formed": "O[CH]N1CC1C(F)(F)F + [H]", "bond_dissociation_enthalpy_ev": 4.133}
{"bond": "O-H", "radicals_formed": "[O]CN1CC1C(F)(F)F + [H]", "bond_dissociation_enthalpy_ev": 4.514}
{"bond": "C-C", "radicals_formed": "OCN1[CH]C1 + F[C](F)F", "bond_dissociation_enthalpy_ev": 4.534}
{"bond": "C-H", "radicals_formed": "OCN1[CH]C1C(F)(F)F + [H]", "bond_dissociation_enthalpy_ev": 4.595}
{"bond": "C-H", "radicals_formed": "OCN1C[C]1C(F)(F)F + [H]", "bond_dissociation_enthalpy_ev": 4.618}
{"bond": "C-F", "radicals_formed": "OCN1CC1[C](F)F + [F]", "bond_dissociation_enthalpy_ev": 5.481}